Computed length of the C-O bond by substituent (gas phase)

substituent	molecule	length of the C-O bond (Å)
tert-butyl	CC(C)(C)C1=NOCC1	1.439
mercapto	SC1=NOCC1	1.439
cyclobutyl	C1CC(C2=NOCC2)C1	1.440
2-thienyl	c1csc(C2=NOCC2)c1	1.442
methylsulfonyl	CS(=O)(=O)C1=NOCC1	1.451